**Geometry (computed, gas phase, Å, at the energy minimum)**

44
C15H22N4O3
O -2.531 0.413 -2.723
N -3.791 4.374 2.072
N -3.997 3.218 1.445
H -0.940 -1.127 1.189
N 1.098 -2.366 0.495
H 3.907 2.085 -0.389
H 0.091 -1.001 -2.006
H 2.694 -0.747 1.790
H 2.438 0.760 -1.875
H 2.883 1.714 0.988
O -1.591 1.032 -0.026
H -2.625 -1.322 0.711
H 0.740 0.328 0.612
C -2.482 -0.369 -1.808
C -2.837 2.667 1.028
C -1.291 -2.775 -0.121
C 1.121 -0.009 -0.358
C 4.020 0.034 0.283
H 1.502 1.988 -1.045
H 4.835 0.201 0.988
C -1.432 -0.262 -0.691
C 2.071 1.070 -0.890
C 3.087 -1.045 0.814
C 1.903 -1.308 -0.112
O -3.828 0.750 0.093
H 3.636 -1.979 0.962
C -1.881 3.564 1.442
C -0.056 -0.154 -1.336
H 4.473 -0.303 -0.653
C 0.189 -3.084 -0.394
C -1.596 -1.356 0.350
C -2.823 1.386 0.321
H 2.296 -1.635 -1.091
H -1.634 -3.439 0.674
C 3.251 1.323 0.035
H -3.166 -1.230 -1.747
H -0.112 0.725 -1.980
H -0.815 3.525 1.321
H 0.333 -4.157 -0.257
H -4.926 2.853 1.320
H 1.725 -3.021 0.937
N -2.501 4.592 2.075
H 0.440 -2.882 -1.438
H -1.879 -3.035 -1.005

Structure: O=C[C@@]1(OC(=O)c2cnn[nH]2)CCCN[C@@H]2CCCC[C@H]2C1

44
C15H22N4O3
C -1.441 -0.683 -2.877
N -1.128 1.621 -2.232
H -0.713 -1.821 0.795
N 2.240 -2.390 3.731
H -1.240 0.554 0.322
C 1.220 0.988 0.445
H -0.025 -2.592 -1.478
C 1.553 -1.314 3.290
H -1.970 2.616 -0.548
C -1.282 -1.521 -0.088
O 1.106 0.367 1.763
H 1.158 -0.862 -0.603
O 3.137 1.471 -0.920
H 1.148 2.949 1.271
H 0.081 4.154 -0.345
N 1.789 -2.807 4.911
C 0.142 3.102 -0.629
H -1.719 -2.784 -3.273
H 0.867 0.560 -1.580
H -2.938 -2.085 -2.221
H -0.386 -0.691 -3.167
C 0.502 2.331 0.643
H -1.480 3.625 -1.894
H -1.606 1.854 -3.090
H -0.125 -0.325 4.347
O 2.739 -1.117 1.269
C -1.621 0.335 -1.757
C 1.875 -0.695 2.003
C -1.190 2.751 -1.310
H 0.942 3.023 -1.366
N 0.806 -2.016 5.255
C 2.683 1.316 0.183
H 3.283 1.500 1.093
C -1.869 -2.082 -2.453
H 3.003 -2.858 3.271
H -0.395 2.147 1.237
H -2.006 -0.355 -3.754
C 0.631 -1.085 4.283
C 0.631 0.091 -0.625
H -1.399 -3.514 -0.899
H -2.694 0.381 -1.502
C -0.886 -0.094 -0.481
C -1.086 -2.520 -1.222
H -2.337 -1.526 0.203

Structure: O=C[C@@]1(OC(=O)c2cnn[nH]2)CCCN[C@H]2CCCC[C@H]2C1

40
C13H19F3N2O3
H -2.021 0.486 0.486
H 2.953 1.219 0.780
H 2.386 -1.500 0.210
N 2.037 -1.433 1.155
H 0.212 -1.264 -1.966
O -1.667 2.455 -1.019
F -3.954 -0.629 -0.954
H -1.973 -1.670 1.333
H -2.048 -2.186 -0.356
C 0.102 -0.178 -1.984
C -1.289 -0.140 -0.018
H -0.023 -3.012 0.897
H 1.210 0.973 3.262
C 0.937 0.461 -0.893
F -4.075 -1.592 -2.879
H 3.581 1.372 2.404
F -3.958 0.552 -2.740
C -3.514 -0.597 -2.215
C -1.328 0.129 -1.525
H 0.050 -0.211 -3.923
C 0.233 1.413 1.383
C -1.463 -1.620 0.363
H -0.667 1.400 2.002
H 0.325 -1.017 2.194
O 0.431 0.356 -3.250
N -0.096 -2.119 0.427
H -1.782 1.806 -2.923
O -2.183 -0.733 -2.314
H 2.674 -0.828 3.029
H 1.002 1.532 -1.092
H 1.580 2.539 2.599
H 1.953 0.074 -0.902
C 1.445 1.491 2.328
C 0.641 -1.095 1.140
H 0.166 2.324 0.788
H 3.916 -0.902 1.796
C 2.888 -0.590 1.983
C -1.635 1.590 -1.857
C 0.178 0.213 0.430
C 2.773 0.928 1.817

Structure: O=C[C@@]1(OC(F)(F)F)[C@@H](O)C[C@]23CCCCN[C@@H]2NC[C@@H]31

22
C7H8BrF3O3
H 0.811 -0.836 1.262
Br 1.842 1.797 2.345
F -3.001 -2.447 0.637
O 0.327 2.199 0.022
H -1.906 0.190 -1.904
C -1.776 -2.088 0.303
O -1.677 -0.756 0.455
C -0.722 1.342 0.425
C 1.591 1.757 0.368
H 1.980 0.460 -1.240
F -0.924 -2.761 1.077
H 2.852 0.034 0.236
H -1.645 1.802 0.079
F -1.546 -2.478 -0.957
C -0.567 -0.063 -0.161
H 0.975 -1.563 -0.340
H 2.290 2.505 0.015
H -0.752 1.254 1.513
C 0.799 -0.630 0.192
C 1.896 0.373 -0.157
O -0.003 -0.097 -2.512
C -0.845 0.006 -1.660

Structure: O=C[C@@]1(OC(F)(F)F)CC[C@H](Br)OC1